**Conformers, computed (isolated molecules, atoms numbered as in the SMILES, hydrogens last, from a machine-learned potential, ±0.1 kcal/mol)**

COC(CF)(OC)[Si](C)(C)C:

conformer: shape | energy above the lowest (kcal/mol)
1: C1-O2-C3-C4 -179°; O2-C3-C4-F5 -50°; O2-C3-O6-C7 60°; O2-C3-Si8-C9 -41° | 0.00
2: C1-O2-C3-C4 85°; O2-C3-C4-F5 -58°; O2-C3-O6-C7 98°; O2-C3-Si8-C9 64° | 2.29
3: C1-O2-C3-C4 153°; O2-C3-C4-F5 -77°; O2-C3-O6-C7 40°; O2-C3-Si8-C9 164° | 2.75

NCCC(=O)CO:

1: H8-N1-C2-C3 -167°; N1-C2-C3-C4 -65°; C2-C3-C4-O5 -10°; C3-C4-C6-O7 176°; C4-C6-O7-H16 3°; hydrogen bond O7-H···O5 2.02 Å | 0.00
2: H8-N1-C2-C3 61°; N1-C2-C3-C4 -64°; C2-C3-C4-O5 -9°; C3-C4-C6-O7 177°; C4-C6-O7-H16 2°; hydrogen bond O7-H···O5 2.02 Å | 0.93
3: H8-N1-C2-C3 174°; N1-C2-C3-C4 -178°; C2-C3-C4-O5 -6°; C3-C4-C6-O7 178°; C4-C6-O7-H16 3°; hydrogen bond O7-H···O5 2.02 Å | 1.61

C=C[C@H](C#CC)OC/C=C/[S@@](C)=O:

1: C1-C2-C3-C4 -5°; C2-C3-O7-C8 -169°; C3-O7-C8-C9 -179°; O7-C8-C9-C10 0°; C9-C10-S11-C12 -118° | 0.00
2: C1-C2-C3-C4 -3°; C2-C3-O7-C8 68°; C3-O7-C8-C9 -177°; O7-C8-C9-C10 -1°; C9-C10-S11-C12 -118° | 0.13
3: C1-C2-C3-C4 -117°; C2-C3-O7-C8 -174°; C3-O7-C8-C9 180°; O7-C8-C9-C10 0°; C9-C10-S11-C12 -117° | 0.36
4: C1-C2-C3-C4 128°; C2-C3-O7-C8 -170°; C3-O7-C8-C9 -176°; O7-C8-C9-C10 2°; C9-C10-S11-C12 -118° | 0.48
5: C1-C2-C3-C4 -120°; C2-C3-O7-C8 -71°; C3-O7-C8-C9 -180°; O7-C8-C9-C10 -2°; C9-C10-S11-C12 -118° | 0.92

C=C[C@H](C#CC)OC/C=C\[S@](C)=O:

1: C1-C2-C3-C4 124°; C2-C3-O7-C8 172°; C3-O7-C8-C9 59°; O7-C8-C9-C10 -129°; C9-C10-S11-C12 -118° | 0.00
2: C1-C2-C3-C4 -4°; C2-C3-O7-C8 -168°; C3-O7-C8-C9 -169°; O7-C8-C9-C10 84°; C9-C10-S11-C12 -94° | 0.79
3: C1-C2-C3-C4 -5°; C2-C3-O7-C8 -170°; C3-O7-C8-C9 -179°; O7-C8-C9-C10 -139°; C9-C10-S11-C12 -113° | 1.84
4: C1-C2-C3-C4 -1°; C2-C3-O7-C8 67°; C3-O7-C8-C9 -179°; O7-C8-C9-C10 163°; C9-C10-S11-C12 121° | 1.99
5: C1-C2-C3-C4 139°; C2-C3-O7-C8 78°; C3-O7-C8-C9 -164°; O7-C8-C9-C10 128°; C9-C10-S11-C12 -121° | 2.98

NN/C(=N/O)[C@H]1OCCCC[C@H]1NC(=O)c1ccc(C(N)=O)cc1:

1: H25-N1-N2-C3 -31°; N1-N2-C3-N4 -13°; C3-N4-O5-H28 178°; N2-C3-C6-O7 -20°; C11-C12-N13-C14 -84° | 0.00
2: H25-N1-N2-C3 -28°; N1-N2-C3-N4 -13°; C3-N4-O5-H28 179°; N2-C3-C6-O7 -19°; C11-C12-N13-C14 -90° | 0.52
3: H25-N1-N2-C3 -80°; N1-N2-C3-N4 17°; C3-N4-O5-H28 -180°; N2-C3-C6-O7 -8°; C11-C12-N13-C14 -87° | 1.72
4: H25-N1-N2-C3 -80°; N1-N2-C3-N4 17°; C3-N4-O5-H28 -180°; N2-C3-C6-O7 -8°; C11-C12-N13-C14 -91° | 2.10
5: H25-N1-N2-C3 33°; N1-N2-C3-N4 12°; C3-N4-O5-H28 -180°; N2-C3-C6-O7 -79°; C11-C12-N13-C14 -76° | 3.77

NN/C(=N\O)[C@H]1OCCCC[C@H]1NC(=O)c1ccc(C(N)=O)cc1:

1: H25-N1-N2-C3 37°; N1-N2-C3-N4 43°; C3-N4-O5-H28 178°; N2-C3-C6-O7 -9°; C11-C12-N13-C14 -92°; hydrogen bond N2-H···O7 2.09 Å | 0.00
2: H25-N1-N2-C3 -100°; N1-N2-C3-N4 -156°; C3-N4-O5-H28 170°; N2-C3-C6-O7 -48°; C11-C12-N13-C14 -76°; hydrogen bond N1-H···O7 2.06 Å; hydrogen bond N13-H···N4 2.24 Å | 0.42
3: H25-N1-N2-C3 -107°; N1-N2-C3-N4 157°; C3-N4-O5-H28 179°; N2-C3-C6-O7 -35°; C11-C12-N13-C14 -148°; hydrogen bond N1-H···O15 2.21 Å | 0.50
4: H25-N1-N2-C3 -175°; N1-N2-C3-N4 -155°; C3-N4-O5-H28 180°; N2-C3-C6-O7 48°; C11-C12-N13-C14 -86°; hydrogen bond N1-H···O7 2.14 Å; hydrogen bond N13-H···N4 2.13 Å | 1.67
5: H25-N1-N2-C3 79°; N1-N2-C3-N4 -30°; C3-N4-O5-H28 -176°; N2-C3-C6-O7 -29°; C11-C12-N13-C14 -83°; hydrogen bond N2-H···O7 2.10 Å | 2.44